Reaction energies, computed (gas phase, 298.15 K, ±2 kJ/mol)

{"reaction": "C=CC(O)(CN)OC + BrBr → COC(O)(CN)C(Br)CBr", "type": "addition of bromine to the C=C bond", "delta_h_kj_per_mol": -112, "gibbs_energy_of_reaction_kj_per_mol": -63}
{"reaction": "C=CC(O)(CN)OC + O → COC(O)(CN)CCO", "type": "addition of water to the C=C bond", "delta_h_kj_per_mol": -44, "gibbs_energy_of_reaction_kj_per_mol": 4}
{"reaction": "C=CC(O)(CN)OC + Cl → COC(O)(CN)C(C)Cl", "type": "addition of hydrogen chloride to the C=C bond", "delta_h_kj_per_mol": -62, "gibbs_energy_of_reaction_kj_per_mol": -15}
{"reaction": "C=CC(O)(CN)OC + C → C=CC(O)OC + CCN", "type": "exchange of groups with methane", "delta_h_kj_per_mol": 46, "gibbs_energy_of_reaction_kj_per_mol": 35}